# Reaction energies, computed (gas phase, 298.15 K, ±4 kJ/mol)

reaction	type	heat of reaction (kJ/mol)	ΔG (kJ/mol)	log10 K
COc1cccc(C(=O)OC[N+](=O)[O-])c1 + O ⇌ COc1cccc(C(=O)O)c1 + O=[N+]([O-])CO	hydrolysis of the C(=O)-O bond	0.1	-9.0	1.6
COc1cccc(C(=O)OC[N+](=O)[O-])c1 + ClCl ⇌ COc1ccc(Cl)c(C(=O)OC[N+](=O)[O-])c1 + Cl	chlorination of the aromatic ring	-99.9	-98.2	17.2
COc1cccc(C(=O)OC[N+](=O)[O-])c1 + 3 [H][H] ⇌ COc1cccc(C(=O)OCN)c1 + 2 O	reduction of the nitro group with hydrogen	-463.2	-451.6	79.1
COc1cccc(C(=O)OC[N+](=O)[O-])c1 + O[N+](=O)[O-] ⇌ COc1cc(C(=O)OC[N+](=O)[O-])ccc1[N+](=O)[O-] + O	nitration of the aromatic ring with nitric acid	-96.4	-90.7	15.9
COc1cccc(C(=O)OCc2ccccc2)c1 + O[N+](=O)[O-] ⇌ COc1cccc(C(=O)OCc2ccc([N+](=O)[O-])cc2)c1 + O	nitration of the aromatic ring with nitric acid	-127.3	-120.3	21.1
COc1cccc(C(=O)OCc2ccccc2)c1 + ClCl ⇌ COc1ccc(Cl)c(C(=O)OCc2ccccc2)c1 + Cl	chlorination of the aromatic ring	-99.5	-97.2	17.0
COc1cccc(C(=O)OCc2ccccc2)c1 + C ⇌ COC(=O)c1cccc(OC)c1 + Cc1ccccc1	exchange of groups with methane	17.0	0.7	-0.1
COc1cccc(C(=O)OCc2ccccc2)c1 + ClCl ⇌ O=C(OCc1ccccc1)c1cccc(OCCl)c1 + Cl	chlorination of a saturated carbon	-124.3	-120.8	21.2